## Electron affinities of radicals (calculated, isolated molecules, 298.15 K, ±0.5 kcal/mol)

radical	anion	electron affinity (kcal/mol)
CC1[N]CCC2CCC21	CC1[N-]CCC2CCC21	20.8
OC1CCCCC[N]C1	OC1CCCCC[N-]C1	27.8
[O]C1CCCCCNC1	[O-]C1CCCCCNC1	46.4
CCCC=NCC[O]	CCCC=NCC[O-]	49.2
[O]CCSCC1CC1	[O-]CCSCC1CC1	50.9
N=C(C[S])c1cccs1	N=C(C[S-])c1cccs1	62.5
N#CC(=O)[CH]Cl	N#CC(=O)[CH-]Cl	70.3